Computed proton affinities (gas phase, 298.15 K, ±3 kJ/mol):

ClC1CCCSC1COc1nccnn1:

ion formed,atom,proton affinity (kJ/mol)
ClC1CCCSC1COc1nccn[nH+]1,N,921.9
ClC1CCCSC1COc1ncc[nH+]n1,N,889.3
ClC1CCCSC1COc1nncc[nH+]1,N,879.1
ClC1CCC[SH+]C1COc1nccnn1,S,850.9
ClC1CCCSC1C[OH+]c1nccnn1,O,801.2

CC(C)(C)C1CCC(=O)C(Cc2ccccc2)C1:

ion formed,atom,proton affinity (kJ/mol)
CC(C)(C)C1CCC(=[OH+])C(Cc2ccccc2)C1,O,871.3

CN(C)C1CCC(Cc2ccccc2)CC1:

ion formed,atom,proton affinity (kJ/mol)
C[NH+](C)C1CCC(Cc2ccccc2)CC1,N,987.7